## Reaction enthalpies from bond strengths (computed, isolated molecules, 298.15 K, bond dissociation enthalpies in kcal/mol, ±0.5 kcal/mol)

C=CC(=C)OC + hydrogen sulfide, S → methanethiol, CS + C=CC(=C)O: ΔH -5.4 kcal/mol
  broken: C-O in C=CC(=C)OC 64.5, S-H in hydrogen sulfide, S 90.9
  formed: C-S in methanethiol, CS 74.4, O-H in C=CC(=C)O 86.4

CC(C)(CC=O)[N+](=O)[O-] + hydrogen bromide, Br → CC(C)(Br)[N+](=O)[O-] + acetaldehyde, CC=O: ΔH 7.9 kcal/mol
  broken: C-C in CC(C)(CC=O)[N+](=O)[O-] 75.5, Br-H in hydrogen bromide, Br 87.2
  formed: C-Br in CC(C)(Br)[N+](=O)[O-] 59.5, C-H in acetaldehyde, CC=O 95.3